# Electron affinities of radicals (calculated, gas phase, 298.15 K, ±0.6 kcal/mol)

| radical | anion | electron affinity (kcal/mol) |
| --- | --- | --- |
| [S]c1cccc(CCCc2ccccc2)c1 | [S-]c1cccc(CCCc2ccccc2)c1 | 56.4 |